## Bond strengths, computed (isolated molecules, 298.15 K, some bonds left out, from a machine-learned potential, ±0.02 eV)

### COc1cncn1C

bond  radicals formed                         bond dissociation enthalpy (eV)
C-O   methyl radical ([CH3]) + Cn1cncc1[O]    2.079
C-N   COC1=CN=C[N]1 + methyl radical ([CH3])  2.898
C-H   [CH2]n1cncc1OC + hydrogen atom ([H])    4.112
C-H   [CH2]Oc1cncn1C + hydrogen atom ([H])    4.280
C-O   methoxy radical (C[O]) + Cn1[c]cnc1     4.637
C-H   COc1cn[c]n1C + hydrogen atom ([H])      5.040
C-H   COc1[c]ncn1C + hydrogen atom ([H])      5.103

### COc1cncnn1

bond  radicals formed                       bond dissociation enthalpy (eV)
C-O   methyl radical ([CH3]) + [O]c1cncnn1  3.371
C-H   [CH2]Oc1cncnn1 + hydrogen atom ([H])  4.311
C-O   methoxy radical (C[O]) + [c]1cncnn1   4.566
C-H   COc1[c]ncnn1 + hydrogen atom ([H])    4.569
C-H   COc1cn[c]nn1 + hydrogen atom ([H])    4.839

### COc1cnnc(F)n1

bond  radicals formed                          bond dissociation enthalpy (eV)
C-O   methyl radical ([CH3]) + [O]c1cnnc(F)n1  3.426
C-H   [CH2]Oc1cnnc(F)n1 + hydrogen atom ([H])  4.331
C-O   methoxy radical (C[O]) + Fc1n[c]cnn1     4.643
C-H   COc1[c]nnc(F)n1 + hydrogen atom ([H])    4.807
C-F   COc1cnn[c]n1 + fluorine atom ([F])       5.571

### COc1cnno1

bond  radicals formed                      bond dissociation enthalpy (eV)
C-O   methyl radical ([CH3]) + [O]c1cnno1  2.583
C-H   [CH2]Oc1cnno1 + hydrogen atom ([H])  4.330
C-H   COc1[c]nno1 + hydrogen atom ([H])    5.300

### COc1cnns1

bond  radicals formed                      bond dissociation enthalpy (eV)
C-O   methyl radical ([CH3]) + [O]c1cnns1  2.591
C-H   [CH2]Oc1cnns1 + hydrogen atom ([H])  4.295
C-O   methoxy radical (C[O]) + [c]1cnns1   4.463
C-H   COc1[c]nns1 + hydrogen atom ([H])    5.041

### COc1cnoc1

bond  radicals formed                      bond dissociation enthalpy (eV)
C-O   methyl radical ([CH3]) + [O]c1cnoc1  2.698
C-H   [CH2]Oc1cnoc1 + hydrogen atom ([H])  4.275
C-O   methoxy radical (C[O]) + [c]1cnoc1   4.545
C-H   COc1[c]noc1 + hydrogen atom ([H])    5.116
C-H   COc1[c]onc1 + hydrogen atom ([H])    5.188

### COc1cnoc1Cl

bond  radicals formed                        bond dissociation enthalpy (eV)
C-O   methyl radical ([CH3]) + [O]c1cnoc1Cl  2.573
C-H   [CH2]Oc1cnoc1Cl + hydrogen atom ([H])  4.255
C-Cl  COc1[c]onc1 + chlorine atom ([Cl])     4.270
C-O   methoxy radical (C[O]) + Clc1[c]cno1   4.514
C-H   COc1[c]noc1Cl + hydrogen atom ([H])    5.052

### COc1cnsc1F

bond  radicals formed                       bond dissociation enthalpy (eV)
C-O   methyl radical ([CH3]) + [O]c1cnsc1F  2.671
C-H   [CH2]Oc1cnsc1F + hydrogen atom ([H])  4.262
C-O   methoxy radical (C[O]) + Fc1[c]cns1   4.364
C-H   COc1[c]nsc1F + hydrogen atom ([H])    4.760
C-F   COc1[c]snc1 + fluorine atom ([F])     5.185